**Computed vibrations (isolated molecules, harmonic)**

**C[S@@](=O)CC(=O)OCc1ccc([N+](=O)[O-])cc1, C10H11NO5S**

Harmonic vibrations (cm^-1): 12, 28, 47, 48, 61, 95, 108, 155, 194, 209, 254, 263, 272, 311, 330, 335, 402, 410, 417, 458, 502, 530, 582, 637, 657, 690, 698, 721, 751, 794, 813, 849, 864, 874, 878, 899, 958, 984, 998, 1012, 1035, 1043, 1064, 1107, 1129, 1133, 1161, 1205, 1226, 1236, 1299, 1315, 1334, 1345, 1349, 1387, 1404, 1446, 1450, 1456, 1470, 1487, 1539, 1585, 1652, 1657, 1785, 3050, 3077, 3088, 3132, 3156, 3162, 3165, 3184, 3200, 3234, 3236
Zero-point energy: 130.2 kcal/mol
Entropy at 298.15 K (vibrations below 60 cm^-1 counted as 60): 545.6 J/(mol K)
Rotational constants (GHz): 0.763, 0.232, 0.198

**O=CN(C(=O)O)[N+](=O)[O-], C2H2N2O5**

Harmonic vibrations (cm^-1): 69, 96, 132, 236, 262, 308, 422, 459, 524, 644, 740, 759, 786, 806, 847, 1030, 1060, 1208, 1267, 1330, 1421, 1475, 1682, 1750, 1910, 3110, 3401
Zero-point energy: 39.6 kcal/mol
Entropy at 298.15 K (vibrations below 60 cm^-1 counted as 60): 371.6 J/(mol K)
Rotational constants (GHz): 2.386, 1.692, 1.064

**NCCC[C@@H](Cl)CCO, C6H14ClNO**

Harmonic vibrations (cm^-1): 44, 55, 78, 85, 158, 202, 218, 239, 245, 289, 316, 395, 398, 528, 543, 626, 774, 831, 858, 896, 923, 944, 1030, 1059, 1081, 1093, 1097, 1128, 1140, 1162, 1190, 1248, 1272, 1282, 1292, 1320, 1345, 1347, 1377, 1394, 1414, 1443, 1457, 1466, 1481, 1498, 1525, 1529, 1660, 2992, 3020, 3022, 3038, 3043, 3054, 3070, 3071, 3092, 3094, 3129, 3499, 3585, 3866
Zero-point energy: 128.0 kcal/mol
Entropy at 298.15 K (vibrations below 60 cm^-1 counted as 60): 445.3 J/(mol K)
Rotational constants (GHz): 2.065, 0.632, 0.589